## Isomers, calculated (gas phase, 298.15 K)

### C10H10O2 (±0.5 kcal/mol)

| isomer | enthalpy above the lowest of these (kcal/mol) |
| --- | --- |
| O=CC1=CCC[C@H]1c1ccco1 | 0.0 |
| Cc1ccc(CC(O)=C=O)cc1 | 0.5 |
| Cc1ccc([C@H]2O[C@@H]2C=O)cc1 | 1.7 |
| O[C@@H]1C=C[C@@H](c2ccco2)C=C1 | 9.7 |
| C=C(C)CC(=C=O)c1ccco1 | 16.5 |
| COC=C=COc1ccccc1 | 32.9 |

### C7H15NOS (±0.2 kcal/mol)

| isomer | enthalpy above the lowest of these (kcal/mol) |
| --- | --- |
| CS[C@]1(C)C[C@H](O)[C@@H]1CN | 0.0 |
| CS[C@]1(C)C[C@@H](O)[C@@H]1CN | 1.9 |
| CS[C@]1(C)C[C@@H](O)[C@H]1CN | 2.1 |
| CS[C@]1(C)C[C@H](O)[C@H]1CN | 2.1 |

### C21H29NO2 (±0.3 kcal/mol)

| isomer | enthalpy above the lowest of these (kcal/mol) |
| --- | --- |
| O=C[C@H]1CC[C@H](NC(=O)c2ccccc2)[C@H]2CCCCCC[C@H]2C1 | 0.0 |
| O=C[C@H]1CC[C@H](NC(=O)c2ccccc2)[C@H]2CCCCCC[C@@H]2C1 | 0.7 |
| O=C[C@H]1CC[C@H](NC(=O)c2ccccc2)[C@@H]2CCCCCC[C@H]2C1 | 0.9 |
| O=C[C@H]1CC[C@H](NC(=O)c2ccccc2)[C@@H]2CCCCCC[C@@H]2C1 | 1.0 |

### C8H11NS (±0.5 kcal/mol)

| isomer | enthalpy above the lowest of these (kcal/mol) |
| --- | --- |
| c1nsc2c1CCCCC2 | 0.0 |
| c1cc2c(s1)NCCCC2 | 7.7 |